**Conformers of O=C(O)CC/C=C\Cl (computed, isolated molecules, atoms numbered as in the SMILES, hydrogens last, machine-learned potential, ±0.1 kcal/mol)**

| conformer | shape | ΔE (kcal/mol) |
| --- | --- | --- |
| 1 | O1-C2-O3-H9 0°; O1-C2-C4-C5 5°; C2-C4-C5-C6 66°; C4-C5-C6-C7 103° | 0.00 |
| 2 | O1-C2-O3-H9 0°; O1-C2-C4-C5 -4°; C2-C4-C5-C6 177°; C4-C5-C6-C7 108° | 0.74 |
| 3 | O1-C2-O3-H9 -2°; O1-C2-C4-C5 118°; C2-C4-C5-C6 -59°; C4-C5-C6-C7 122° | 1.34 |
| 4 | O1-C2-O3-H9 0°; O1-C2-C4-C5 -109°; C2-C4-C5-C6 63°; C4-C5-C6-C7 127° | 1.62 |
| 5 | O1-C2-O3-H9 -1°; O1-C2-C4-C5 109°; C2-C4-C5-C6 179°; C4-C5-C6-C7 110° | 1.73 |